# Computed isomers (isolated molecules, 298.15 K)

## C12H21N3O3S (±0.3 kcal/mol)

| isomer | enthalpy above the lowest of these (kcal/mol) |
| --- | --- |
| C=C[C@@H]1OCS[C@@H]2CN(CC(=O)O)CN[C@H]2[C@H]1NC | 0.9 |
| C=C[C@@H]1OCS[C@@H]2CN(CC(=O)O)CN[C@H]2[C@@H]1NC | 0.0 |
| C=C[C@@H]1OCS[C@H]2CN(CC(=O)O)CN[C@@H]2[C@@H]1NC | 3.4 |
| C=C[C@@H]1OCS[C@@H]2CN(CC(=O)O)CN[C@@H]2[C@@H]1NC | 4.1 |

## C15H11NO (±0.3 kcal/mol)

| isomer | enthalpy above the lowest of these (kcal/mol) |
| --- | --- |
| C(=C/c1ccc2ocnc2c1)/c1ccccc1 | 2.8 |
| C(=C\c1ccc2ocnc2c1)/c1ccccc1 | 0.0 |

## C15H23N3OS (±0.3 kcal/mol)

| isomer | enthalpy above the lowest of these (kcal/mol) |
| --- | --- |
| CC(=O)NC[C@@H](C)[C@@H]1CCC[C@@H](Sc2cccnn2)C1 | 0.7 |
| CC(=O)NC[C@@H](C)[C@H]1CCC[C@@H](Sc2cccnn2)C1 | 1.6 |
| CC(=O)NC[C@@H](C)[C@H]1CCC[C@H](Sc2cccnn2)C1 | 0.0 |

## C7H3FN4O (±0.2 kcal/mol)

| isomer | enthalpy above the lowest of these (kcal/mol) |
| --- | --- |
| N#CC#Cc1nc(/C=N/O)[nH]c1F | 0.9 |
| N#CC#Cc1nc(/C=N\O)[nH]c1F | 0.0 |

## C6H8O2S (±0.19 kcal/mol)

| isomer | enthalpy above the lowest of these (kcal/mol) |
| --- | --- |
| C#C[C@@H]1C[C@H]1S(C)(=O)=O | 0.0 |
| C#C[C@@H]1C[C@@H]1S(C)(=O)=O | 2.1 |

## C10H12N2 (±0.5 kcal/mol)

| isomer | enthalpy above the lowest of these (kcal/mol) |
| --- | --- |
| CCCc1cccc(C=[N+]=[N-])c1 | 28.8 |
| CC#Cc1cc(C2CCC2)[nH]n1 | 60.3 |
| C=CCC(=N)Cc1ccncc1 | 20.4 |
| C#CCC(C)(C)c1cnccn1 | 40.4 |
| C[C@@H](CN)c1ccc(C#N)cc1 | 0.0 |

## C8H6F2N4O3 (±0.7 kcal/mol)

| isomer | enthalpy above the lowest of these (kcal/mol) |
| --- | --- |
| CN(C)c1c(F)c([N+](=O)[O-])c2onnc2c1F | 24.2 |
| COC(=O)c1cnn(C#C/C=N\OC(F)F)n1 | 0.0 |

## C9H13NO (±0.2 kcal/mol)

| isomer | enthalpy above the lowest of these (kcal/mol) |
| --- | --- |
| C#C[C@@H]1CCC[C@@H]1NC(C)=O | 0.0 |
| C#C[C@@H]1CCC[C@H]1NC(C)=O | 0.7 |